Bond dissociation enthalpies, computed (gas phase, 298.15 K, machine-learned potential, ±0.5 kcal/mol)

C#CCc1cc(OC(F)(F)F)no1:

bond,radicals formed,bond dissociation enthalpy (kcal/mol)
C-C,[C]#C + [CH2]c1cc(OC(F)(F)F)no1,111.6
C-C,C#C[CH2] + FC(F)(F)Oc1c[c]on1,100.1
C-O,C#CCc1c[c]no1 + [O]C(F)(F)F,111.7
C-O,C#CCc1cc([O])no1 + F[C](F)F,82.4
C-F,C#CCc1cc(O[C](F)F)no1 + [F],126.9
C-H,[C]#CCc1cc(OC(F)(F)F)no1 + [H],134.0
C-H,C#C[CH]c1cc(OC(F)(F)F)no1 + [H],80.8
C-H,C#CCc1[c]c(OC(F)(F)F)no1 + [H],123.5

C#CCc1cc(S(C)=O)on1:

bond,radicals formed,bond dissociation enthalpy (kcal/mol)
C-C,[C]#C + [CH2]c1cc(S(C)=O)on1,114.7
C-C,C#C[CH2] + CS(=O)c1c[c]no1,96.7
C-S,C#CCc1c[c]on1 + C[S]=O,67.5
C-S,C#CCc1cc([S]=O)on1 + [CH3],52.5
C-H,[C]#CCc1cc(S(C)=O)on1 + [H],133.8
C-H,C#C[CH]c1cc(S(C)=O)on1 + [H],82.3
C-H,C#CCc1[c]c(S(C)=O)on1 + [H],123.6
C-H,C#CCc1cc(S([CH2])=O)on1 + [H],103.1

C#CCc1ccon1:

bond,radicals formed,bond dissociation enthalpy (kcal/mol)
C-C,[C]#C + [CH2]c1ccon1,114.8
C-C,C#C[CH2] + [c]1ccon1,96.7
C-H,[C]#CCc1ccon1 + [H],133.7
C-H,C#C[CH]c1ccon1 + [H],82.1
C-H,C#CCc1[c]con1 + [H],121.9
C-H,C#CCc1c[c]on1 + [H],118.6

C#Cc1cc(-c2ccc(C#N)cc2)on1:

bond,radicals formed,bond dissociation enthalpy (kcal/mol)
C-C,[C]#C + N#Cc1ccc(-c2c[c]no2)cc1,142.0
C-C,C#Cc1c[c]on1 + N#Cc1cc[c]cc1,126.2
C-C,C#Cc1cc(-c2cc[c]cc2)on1 + [C]#N,133.1
C-H,[C]#Cc1cc(-c2ccc(C#N)cc2)on1 + [H],134.2
C-H,C#Cc1[c]c(-c2ccc(C#N)cc2)on1 + [H],121.8
C-H,C#Cc1cc(-c2[c]cc(C#N)cc2)on1 + [H],114.9
C-H,C#Cc1cc(-c2c[c]c(C#N)cc2)on1 + [H],114.9

C#Cc1cc(-c2ccccc2)on1:

bond,radicals formed,bond dissociation enthalpy (kcal/mol)
C-C,[C]#C + [c]1cc(-c2ccccc2)on1,141.8
C-C,C#Cc1c[c]on1 + [c]1ccccc1,126.7
C-H,[C]#Cc1cc(-c2ccccc2)on1 + [H],134.0
C-H,C#Cc1[c]c(-c2ccccc2)on1 + [H],121.8
C-H,C#Cc1cc(-c2[c]cccc2)on1 + [H],113.0
C-H,C#Cc1cc(-c2c[c]ccc2)on1 + [H],113.0
C-H,C#Cc1cc(-c2cc[c]cc2)on1 + [H],113.1

C#Cc1cc(Br)no1:

bond,radicals formed,bond dissociation enthalpy (kcal/mol)
C-C,[C]#C + Brc1c[c]on1,143.9
C-Br,C#Cc1c[c]no1 + [Br],83.0
C-H,[C]#Cc1cc(Br)no1 + [H],132.3
C-H,C#Cc1[c]c(Br)no1 + [H],123.1